Proton affinities of FC1CN(c2ccccc2)CCO1, calculated (isolated molecules, 298.15 K, ±0.6 kcal/mol)

ion formed	atom	proton affinity (kcal/mol)
FC1C[NH+](c2ccccc2)CCO1	N	222.3
FC1CN(c2ccccc2)CC[OH+]1	O	187.1